# Computed geometry (gas phase, Å, at the energy minimum)

33
C13H16N2OS
C -1.38 0.53 0.79
H 0.09 -1.70 -2.68
C -0.55 1.08 1.49
H -1.65 -1.95 -2.78
C 1.78 1.98 1.72
C -2.16 -1.65 -0.05
H 1.52 2.10 -0.40
C 0.48 1.69 2.25
C -2.37 0.42 -1.47
H -3.36 0.08 0.41
H 3.54 -0.29 1.74
C -0.88 -2.03 -0.78
H -1.12 0.41 -3.22
H 3.02 -1.69 0.75
N 2.59 2.53 2.60
H -2.16 -2.04 0.97
C 2.36 0.19 0.01
H -0.02 -1.63 -0.23
S 1.75 2.68 4.00
H -2.50 1.50 -1.46
N 0.34 2.04 3.52
H -0.77 -3.11 -0.80
C -2.38 -0.13 -0.04
H 3.20 2.13 0.16
C -0.86 -1.47 -2.20
H -3.02 -2.11 -0.56
H 1.87 -0.84 1.81
H -3.22 -0.01 -2.00
C 2.73 -0.72 1.14
O 2.20 -0.21 -1.12
C -1.08 0.04 -2.20
H -0.23 0.53 -1.72
C 2.22 1.68 0.32

Structure: CC(=O)Cc1nsnc1C#CC1CCCCC1

26
C11H13NO
H -1.45 -0.82 0.33
H -3.59 -2.48 -0.36
H 0.26 2.85 1.50
C 2.79 0.60 1.49
C -0.43 -0.72 -1.94
H -0.50 1.42 -0.35
O -2.36 -1.12 0.44
C 1.16 0.06 -0.23
H 3.11 2.11 3.56
C 2.04 1.70 1.89
H -3.63 -0.47 -1.81
C 2.35 -0.21 0.45
C 0.85 1.99 1.21
H 3.71 0.37 2.00
H 1.77 3.06 3.37
H 1.38 -1.65 -1.57
C -2.87 -1.24 -1.95
C -2.67 -1.98 -0.64
C 0.71 -0.84 -1.30
C -1.61 -0.60 -2.49
N 2.49 2.55 2.90
H -1.71 0.01 -3.38
C 0.42 1.18 0.17
H 2.94 -1.07 0.16
H -3.26 -1.94 -2.70
H -1.89 -2.75 -0.76

Structure: Nc1ccc(C=C=CCCO)cc1

27
C13H11NOS
C 1.45 -0.05 0.03
H 1.61 -1.06 0.37
H 4.86 2.20 0.33
C -3.14 -1.38 -0.08
C 2.56 0.76 -0.20
C -2.23 -0.41 -0.58
H 3.55 0.36 -0.03
H -3.31 -3.00 2.76
C -1.01 -0.43 0.05
H 5.36 3.30 -0.98
H -4.14 -1.52 -0.45
H -2.45 0.27 -1.39
C -0.00 1.73 -0.65
N -5.66 -3.74 0.83
C -4.60 -3.53 1.22
C 1.09 2.54 -0.89
C 4.71 2.47 -0.71
H 4.94 1.61 -1.35
H -2.66 -4.17 1.62
C 0.16 0.42 -0.19
C 2.38 2.06 -0.67
S -0.99 -1.66 1.27
C -2.60 -2.14 0.92
H -1.00 2.12 -0.80
C -3.24 -3.25 1.70
H 0.97 3.55 -1.24
O 3.39 2.93 -0.93

Structure: COc1ccc(-c2ccc(CC#N)s2)cc1

29
C8H19NS
S 1.26 -0.57 0.21
H -2.69 -2.13 -0.17
H -0.58 0.95 0.34
N 1.83 1.22 -1.88
H -2.90 0.69 1.10
H 3.75 1.99 -2.13
H 3.57 0.98 -0.68
H 1.50 2.33 -0.09
C -2.59 -0.15 1.72
H -1.03 -1.97 -0.76
H -1.84 -2.76 2.12
H -3.44 -0.81 1.85
H -0.71 -1.70 2.97
H 1.54 -0.81 -2.14
H -2.17 -0.63 -0.94
H -2.31 0.24 2.70
H 0.08 0.12 -1.76
H 3.62 0.23 -2.29
C 1.33 2.38 -1.18
C -0.26 0.09 0.94
C -1.85 -1.44 -0.28
H 0.26 2.48 -1.36
C -1.01 -2.06 1.98
H -0.17 -2.61 1.56
C 3.27 1.10 -1.73
H 0.01 0.48 1.92
H 1.83 3.27 -1.56
C -1.42 -0.90 1.08
C 1.14 0.01 -1.54

Structure: CN(C)CSCC(C)(C)C

40
C14H26
H -0.83 1.68 0.57
H 0.23 3.73 0.63
H 2.21 0.54 -1.51
H 0.25 0.94 2.40
H -0.83 -1.15 3.42
C 1.17 3.23 0.37
H -1.59 -0.90 -3.09
H 0.69 -1.60 -1.18
C -0.01 1.05 0.22
C 2.28 1.45 -0.92
C 0.13 -1.02 1.49
H 0.51 -2.27 3.26
C -1.29 -2.86 2.13
H 1.70 0.49 1.53
C 0.91 2.03 -0.54
C 0.20 2.53 -1.79
H -2.61 -2.59 0.37
H 1.81 3.96 -0.13
H -1.65 -2.28 -2.00
H -0.87 -3.86 2.17
C -0.75 -0.10 -0.54
H -0.78 2.95 -1.53
C -1.14 -0.97 0.66
H -0.44 -2.22 -3.29
H -2.22 -2.88 2.71
C -1.57 -2.43 0.66
H 0.03 1.75 -2.53
H 0.59 -0.22 -2.24
H 1.66 2.93 1.30
C -0.98 -1.62 -2.55
H 0.78 3.32 -2.27
C -0.01 -0.89 -1.63
H 0.85 -1.63 0.94
C 0.61 0.42 1.51
H -0.94 -3.01 -0.02
H -1.63 0.33 -1.02
C -0.31 -1.81 2.72
H 2.84 2.18 -1.50
H -1.88 -0.41 1.24
H 2.87 1.22 -0.03

Structure: CC[C@H]1[C@H]2CCC[C@@H]2C[C@H]1C(C)(C)C